# Bond dissociation enthalpy by substituent (calculated, gas phase, 298.15 K, ±2 kJ/mol)

substituent,molecule,product,bond dissociation enthalpy (kJ/mol)
cyclopropyl,[N-]=[N+]=Nc1ncccc1C1CC1,[N-]=[N+]=Nc1ncc[c]c1C1CC1 + [H],467.7
methyl,Cc1cccnc1N=[N+]=[N-],Cc1[c]ccnc1N=[N+]=[N-] + [H],471.2
benzyl,[N-]=[N+]=Nc1ncccc1Cc1ccccc1,[N-]=[N+]=Nc1ncc[c]c1Cc1ccccc1 + [H],472.4
methoxycarbonyl,COC(=O)c1cccnc1N=[N+]=[N-],COC(=O)c1[c]ccnc1N=[N+]=[N-] + [H],477.0
carbamoyl,[N-]=[N+]=Nc1ncccc1C(N)=O,[N-]=[N+]=Nc1ncc[c]c1C(N)=O + [H],482.8